Electron affinities of radicals (computed, isolated molecules, 298.15 K, ±0.018 eV)

radical: anion; electron affinity (eV)
O=C[C](Br)C[SiH3]: O=C[C-](Br)C[SiH3]; 2.107